**Reaction energies, computed (gas phase, 298.15 K, ±2 kJ/mol)**

reaction                                                              heat of reaction (kJ/mol)  ΔG (kJ/mol)
N#CC(N)CN + C (methane) = CC#N (acetonitrile) + NCCN                  15.9                       10.2
CS(=O)(=O)CCOO + C (methane) = CCOO + CS(C)(=O)=O (dimethyl sulfone)  14.2                       0.8
COCC(=O)OOC + [H][H] (hydrogen) = CO (methanol) + COCC(=O)O           -310.1                     -325.9